Computed enthalpies of isomers (isolated molecules, 298.15 K, from a machine-learned potential, ±0.4 kcal/mol):

C16H28N4Si:

isomer,relative enthalpy (kcal/mol)
C[Si](C)(C)[C@@H]1CCCC[C@@H]1/N=C\[C@H]1CCc2n[nH]nc2C1,4.7
C[Si](C)(C)[C@@H]1CCCC[C@@H]1/N=C\[C@@H]1CCc2n[nH]nc2C1,5.8
C[Si](C)(C)[C@@H]1CCCC[C@H]1/N=C/[C@@H]1CCc2n[nH]nc2C1,0.0
C[Si](C)(C)[C@@H]1CCCC[C@@H]1/N=C/[C@H]1CCc2n[nH]nc2C1,0.2

C6H5NO3:

isomer,relative enthalpy (kcal/mol)
O=C(O)c1cccnc1O,0.0
CC(=O)c1coc(C=O)n1,38.7
O=C(O)c1ccc(O)nc1,0.0
C=Cc1coc(C(=O)O)n1,32.4
O=C(O)c1cc(O)ccn1,5.6
O=C(O)c1ccc(O)cn1,8.4